Geometry and vibrations of C=Cc1ccc2c(c1)C[C@@H](Nc1[nH]ccc1Cl)CN2B(O)O, C15H17BClN3O2 (calculated, isolated molecules, Å, at the energy minimum)

Harmonic vibrations (cm^-1): 12, 30, 36, 47, 57, 80, 91, 93, 140, 177, 198, 204, 213, 248, 270, 299, 329, 336, 348, 404, 410, 439, 455, 467, 481, 490, 507, 510, 522, 547, 554, 567, 636, 647, 661, 675, 686, 692, 717, 747, 756, 770, 810, 846, 854, 874, 882, 906, 918, 924, 949, 963, 982, 1017, 1026, 1037, 1041, 1049, 1086, 1091, 1121, 1146, 1155, 1159, 1165, 1189, 1223, 1235, 1256, 1272, 1283, 1301, 1316, 1324, 1330, 1339, 1349, 1379, 1409, 1418, 1434, 1440, 1451, 1464, 1479, 1483, 1510, 1513, 1534, 1547, 1618, 1635, 1656, 1681, 3004, 3016, 3046, 3078, 3149, 3152, 3155, 3158, 3179, 3198, 3245, 3264, 3284, 3521, 3680, 3859, 3882
Zero-point energy: 195.1 kcal/mol
Entropy at 298.15 K (vibrations below 60 cm^-1 counted as 60): 614.2 J/(mol K)
Rotational constants (GHz): 0.333, 0.158, 0.118

39
C=Cc1ccc2c(c1)C[C@@H](Nc1[nH]ccc1Cl)CN2B(O)O C15H17BClN3O2
H -0.699 -1.770 -0.060
H 4.526 0.246 1.378
N 0.060 1.073 1.890
H 6.102 -0.505 0.089
C 5.721 -1.178 -0.667
C 1.139 0.458 1.225
H -1.121 -0.613 2.293
C -0.490 -0.728 -0.322
H -3.995 1.421 -1.376
O 1.130 3.293 2.154
C 3.319 -0.738 -0.114
C 2.456 0.652 1.666
H 4.101 -2.051 -1.644
C 2.002 -0.966 -0.509
H 6.448 -1.697 -1.273
N -2.912 -0.411 0.227
H -0.558 -0.668 -1.410
H -2.956 -1.306 0.698
C 4.412 -1.369 -0.860
H -0.927 3.841 3.185
C -3.503 -1.655 -1.907
C 0.909 -0.389 0.134
H -1.979 0.935 2.289
C -4.090 -1.239 -3.132
C -1.206 0.359 1.793
N -3.879 0.509 -1.776
C -1.557 0.146 0.330
B 0.078 2.433 2.334
H -1.574 1.128 -0.147
H 2.631 1.225 2.567
Cl -3.011 -3.246 -1.488
H -4.310 -1.859 -3.982
H 1.815 -1.615 -1.358
C -3.387 -0.563 -1.080
H -4.719 0.814 -3.717
O -1.040 2.917 2.959
H 1.842 2.926 1.627
C -4.304 0.111 -3.019
C 3.526 0.079 1.003